## Reaction enthalpies from bond strengths (computed, isolated molecules, 298.15 K, bond dissociation enthalpies in kcal/mol, from a machine-learned potential, ±0.5 kcal/mol)

C=CCNC(=O)OCC + [H][H] (hydrogen) -> C (methane) + C=CCNC(=O)OC: ΔH -9.6 kcal/mol
  broken: C-C in C=CCNC(=O)OCC 90.0, H-H in [H][H] (hydrogen) 104.1
  formed: C-H in C (methane) 104.7, C-H in C=CCNC(=O)OC 99.0

CC(=O)OC1COC(C2CC2)C1 + [H][H] (hydrogen) -> C (methane) + O=COC1COC(C2CC2)C1: ΔH -5.2 kcal/mol
  broken: C-C in CC(=O)OC1COC(C2CC2)C1 94.1, H-H in [H][H] (hydrogen) 104.1
  formed: C-H in C (methane) 104.7, C-H in O=COC1COC(C2CC2)C1 98.7